# Reaction enthalpies from bond strengths (computed, isolated molecules, 298.15 K, bond dissociation enthalpies in kJ/mol, ±2 kJ/mol)

O=C(OCc1ccccc1)C(O)O + CCl -> CC(O)(O)C(=O)OCc1ccccc1 + Cl; broken C-H in O=C(OCc1ccccc1)C(O)O 345.0, C-Cl in CCl 349.7; formed C-C in CC(O)(O)C(=O)OCc1ccccc1 320.2, H-Cl in Cl 431.1; ΔH 694.7 - 751.3 = -56.6 kJ/mol

O=CC(O)C(=O)OCC(F)(F)F + C -> CCC(F)(F)F + O=CC(O)C(=O)O; broken C-O in O=CC(O)C(=O)OCC(F)(F)F 371.1, C-H in C 438.0; formed C-C in CCC(F)(F)F 392.8, O-H in O=CC(O)C(=O)O 473.9; ΔH 809.1 - 866.7 = -57.6 kJ/mol

O=CC(O)C(=O)OCCl + CCl -> COC(=O)C(O)C=O + ClCCl; broken O-C in O=CC(O)C(=O)OCCl 365.2, C-Cl in CCl 349.7; formed O-C in COC(=O)C(O)C=O 374.1, C-Cl in ClCCl 329.8; ΔH 714.9 - 703.9 = 11.0 kJ/mol

O=CC(O)C(=O)OC[N+](=O)[O-] + N -> NC(=O)C(O)C=O + O=[N+]([O-])CO; broken C-O in O=CC(O)C(=O)OC[N+](=O)[O-] 409.3, N-H in N 448.6; formed C-N in NC(=O)C(O)C=O 436.0, O-H in O=[N+]([O-])CO 453.5; ΔH 857.9 - 889.5 = -31.6 kJ/mol